Computed tautomeric equilibria (gas phase, 298.15 K, ±0.017 eV):

tautomer A: tautomer B, ΔH (A to B) (eV), ΔG (A to B) (eV), B at equilibrium (%)
NC(=O)CO[SiH2]C1CC1: NC(O)=CO[SiH2]C1CC1, 1.055, 1.067, <1
NC(=O)CO[SiH2]C1CC1: N=C(O)CO[SiH2]C1CC1, 0.549, 0.558, <1
NC(=O)CO[SiH2]C=O: N=C(O)CO[SiH2]C=O, 0.573, 0.556, <1
NC(=O)CO[SiH2]C=O: NC(O)=CO[SiH2]C=O, 0.995, 0.990, <1
NC(=O)CO[SiH2]OC(F)(F)F: N=C(O)CO[SiH2]OC(F)(F)F, 0.565, 0.563, <1
NC(=O)CO[SiH2]OC(F)(F)F: NC(O)=CO[SiH2]OC(F)(F)F, 1.098, 1.079, <1
NC(=O)CO[SiH2][SiH3]: NC(O)=CO[SiH2][SiH3], 1.036, 1.062, <1
NC(=O)CO[SiH2][SiH3]: N=C(O)CO[SiH2][SiH3], 0.525, 0.544, <1